Conformers of N#Cc1ccc2nc(C(=O)O)[nH]c2c1 (calculated, isolated molecules, atoms numbered as in the SMILES, hydrogens last, from a machine-learned potential, ±0.4 kJ/mol)

conformer  shape                                                                  relative energy (kJ/mol)
1          N7-C8-C9-O10 -180°; C8-C9-O11-H17 0°; hydrogen bond O11-H···N7 2.17 Å  0.0
2          N7-C8-C9-O10 180°; C8-C9-O11-H17 -180°                                 8.5
3          N7-C8-C9-O10 0°; C8-C9-O11-H17 -180°                                   17.0